Effects of one substituent, calculated (gas phase, 298.15 K, ±2 kJ/mol)

Bond dissociation enthalpy

substituent: molecule | product | bond dissociation enthalpy (kJ/mol)
carbamoyl: NC(=O)c1ccc2cc(N)oc2c1 | NC(=O)c1[c]c2oc(N)cc2cc1 + [H] | 474.5
cyclopropyl: Nc1cc2ccc(C3CC3)cc2o1 | Nc1cc2ccc(C3CC3)[c]c2o1 + [H] | 478.7
formyl: Nc1cc2ccc(C=O)cc2o1 | Nc1cc2ccc(C=O)[c]c2o1 + [H] | 485.2
methyl: Cc1ccc2cc(N)oc2c1 | Cc1[c]c2oc(N)cc2cc1 + [H] | 479.9
cyano: N#Cc1ccc2cc(N)oc2c1 | N#Cc1[c]c2oc(N)cc2cc1 + [H] | 488.2
ethynyl: C#Cc1ccc2cc(N)oc2c1 | C#Cc1[c]c2oc(N)cc2cc1 + [H] | 485.9
ethyl: CCc1ccc2cc(N)oc2c1 | CCc1[c]c2oc(N)cc2cc1 + [H] | 479.9
trifluoromethyl: Nc1cc2ccc(C(F)(F)F)cc2o1 | Nc1cc2ccc(C(F)(F)F)[c]c2o1 + [H] | 487.0

aminomethyl: NCC(C=O)CC1CC1 | NC[C](C=O)CC1CC1 + [H] | 369.1
cyanomethyl: N#CCC(C=O)CC1CC1 | N#CC[C](C=O)CC1CC1 + [H] | 370.6
trifluoromethoxy: O=CC(CC1CC1)OC(F)(F)F | O=C[C](CC1CC1)OC(F)(F)F + [H] | 368.4
4-methoxyphenyl: COc1ccc(C(C=O)CC2CC2)cc1 | COc1ccc([C](C=O)CC2CC2)cc1 + [H] | 338.1
H: O=CCCC1CC1 | O=C[CH]CC1CC1 + [H] | 379.1
nitro: O=CC(CC1CC1)[N+](=O)[O-] | O=C[C](CC1CC1)[N+](=O)[O-] + [H] | 374.4
2-hydroxyethyl: O=CC(CCO)CC1CC1 | O=C[C](CCO)CC1CC1 + [H] | 359.5

Oxime formation with NO

substituent: molecule | product | reaction enthalpy (kJ/mol)
H: NC(=O)CCC=O | NC(=O)CCC=NO + O | -48.9
cyclopropyl: NC(=O)CCC(=O)C1CC1 | NC(=O)CCC(=NO)C1CC1 + O | -26.7
aminomethyl: NCC(=O)CCC(N)=O | NCC(CCC(N)=O)=NO + O | -35.3
silyl: NC(=O)CCC(=O)[SiH3] | NC(=O)CCC([SiH3])=NO + O | -69.4
4-(trifluoromethyl)phenyl: NC(=O)CCC(=O)c1ccc(C(F)(F)F)cc1 | NC(=O)CCC(=NO)c1ccc(C(F)(F)F)cc1 + O | -40.7
methyl: CC(=O)CCC(N)=O | CC(CCC(N)=O)=NO + O | -39.4
carbamoyl: NC(=O)CCC(=O)C(N)=O | NC(=O)CCC(=NO)C(N)=O + O | -36.8